Conformers, computed (gas phase, atoms numbered as in the SMILES, hydrogens last, from a machine-learned potential, ±0.1 kcal/mol)

O=C(Cc1nnn[nH]1)[C@@]12CCCC[C@@H]1SCS2:

| conformer | shape | ΔE (kcal/mol) |
| --- | --- | --- |
| 1 | O1-C2-C3-C4 21°; C2-C3-C4-N5 153°; O1-C2-C9-C10 -89°; C2 on C9 equatorial; S17 on C9 axial; S15 on C14 equatorial; hydrogen bond N8-H···O1 2.17 Å | 0.00 |
| 2 | O1-C2-C3-C4 -21°; C2-C3-C4-N5 -163°; O1-C2-C9-C10 -130°; C2 on C9 axial; S17 on C9 equatorial; S15 on C14 axial; hydrogen bond N8-H···O1 2.13 Å | 1.22 |
| 3 | O1-C2-C3-C4 65°; C2-C3-C4-N5 128°; O1-C2-C9-C10 -120°; C2 on C9 axial; S17 on C9 equatorial; S15 on C14 axial | 1.47 |
| 4 | O1-C2-C3-C4 -54°; C2-C3-C4-N5 -140°; O1-C2-C9-C10 -110°; C2 on C9 equatorial; S17 on C9 axial; S15 on C14 equatorial; hydrogen bond N8-H···O1 2.28 Å | 2.15 |
| 5 | O1-C2-C3-C4 56°; C2-C3-C4-N5 137°; O1-C2-C9-C10 116°; C2 on C9 equatorial; S17 on C9 axial; S15 on C14 equatorial | 3.06 |

O=C(Cc1nnn[nH]1)[C@@]12CCCC[C@H]1SCS2:

| conformer | shape | ΔE (kcal/mol) |
| --- | --- | --- |
| 1 | O1-C2-C3-C4 64°; C2-C3-C4-N5 128°; O1-C2-C9-C10 -125°; C2 on C9 axial; S17 on C9 equatorial; S15 on C14 equatorial | 0.00 |
| 2 | O1-C2-C3-C4 -32°; C2-C3-C4-N5 -150°; O1-C2-C9-C10 -132°; C2 on C9 axial; S17 on C9 equatorial; S15 on C14 equatorial; hydrogen bond N8-H···O1 2.17 Å | 0.08 |
| 3 | O1-C2-C3-C4 65°; C2-C3-C4-N5 130°; O1-C2-C9-C10 18°; C2 on C9 axial; S17 on C9 equatorial; S15 on C14 equatorial | 0.76 |
| 4 | O1-C2-C3-C4 7°; C2-C3-C4-N5 171°; O1-C2-C9-C10 13°; C2 on C9 axial; S17 on C9 equatorial; S15 on C14 equatorial; hydrogen bond N8-H···O1 2.10 Å | 1.41 |

O=C(Cc1nnn[nH]1)[C@@H]1Cc2ccccc2CCS1:

| conformer | shape | ΔE (kcal/mol) |
| --- | --- | --- |
| 1 | O1-C2-C3-C4 -44°; C2-C3-C4-N5 -145°; O1-C2-C9-C10 112°; hydrogen bond N8-H···O1 2.22 Å | 0.00 |
| 2 | O1-C2-C3-C4 13°; C2-C3-C4-N5 171°; O1-C2-C9-C10 23°; hydrogen bond N8-H···O1 2.13 Å | 1.72 |
| 3 | O1-C2-C3-C4 18°; C2-C3-C4-N5 166°; O1-C2-C9-C10 22°; hydrogen bond N8-H···O1 2.13 Å | 1.73 |
| 4 | O1-C2-C3-C4 26°; C2-C3-C4-N5 154°; O1-C2-C9-C10 115°; hydrogen bond N8-H···O1 2.17 Å | 2.08 |
| 5 | O1-C2-C3-C4 22°; C2-C3-C4-N5 154°; O1-C2-C9-C10 -111°; hydrogen bond N8-H···O1 2.17 Å | 2.41 |